Conformers, computed (gas phase, atoms numbered as in the SMILES, hydrogens last, ±0.004 eV)

**c1c[nH]c(Cn2cc3ccncc3c2)c1**

{"conformer": "1", "shape": "N3-C4-C5-N6 -47°; C4-C5-N6-C7 -66°", "relative_energy_ev": 0.000}
{"conformer": "2", "shape": "N3-C4-C5-N6 48°; C4-C5-N6-C7 57°", "relative_energy_ev": 0.000}
{"conformer": "3", "shape": "N3-C4-C5-N6 43°; C4-C5-N6-C7 -104°", "relative_energy_ev": 0.002}
{"conformer": "4", "shape": "N3-C4-C5-N6 59°; C4-C5-N6-C7 -142°", "relative_energy_ev": 0.005}

**CC(C)c1cscn1**

{"conformer": "1", "shape": "C1-C2-C4-C5 -118°", "relative_energy_ev": 0.000}
{"conformer": "2", "shape": "C1-C2-C4-C5 62°", "relative_energy_ev": 0.062}

**Cc1c(Cc2c[nH]cn2)c(F)cc(C#N)c1SC/C=N\O**

{"conformer": "1", "shape": "C2-C3-C4-C5 -109°; C3-C4-C5-C6 -125°; C13-C16-S17-C18 -107°; C16-S17-C18-C19 45°; S17-C18-C19-N20 -103°; hydrogen bond O21-H···N9 1.84 Å", "relative_energy_ev": 0.000}
{"conformer": "2", "shape": "C2-C3-C4-C5 -103°; C3-C4-C5-C6 -143°; C13-C16-S17-C18 -85°; C16-S17-C18-C19 -77°; S17-C18-C19-N20 94°; hydrogen bond O21-H···N9 1.86 Å", "relative_energy_ev": 0.049}
{"conformer": "3", "shape": "C2-C3-C4-C5 -84°; C3-C4-C5-C6 -74°; C13-C16-S17-C18 -106°; C16-S17-C18-C19 53°; S17-C18-C19-N20 -106°", "relative_energy_ev": 0.187}
{"conformer": "4", "shape": "C2-C3-C4-C5 -93°; C3-C4-C5-C6 -104°; C13-C16-S17-C18 78°; C16-S17-C18-C19 63°; S17-C18-C19-N20 -104°", "relative_energy_ev": 0.215}

**C=C[C@H]1C[C@H](C(F)(F)F)C(=O)O1**

{"conformer": "1", "shape": "C1-C2-C3-C4 -114°; C4-C5-C6-F7 56°", "relative_energy_ev": 0.000}
{"conformer": "2", "shape": "C1-C2-C3-C4 117°; C4-C5-C6-F7 -57°", "relative_energy_ev": 0.015}
{"conformer": "3", "shape": "C1-C2-C3-C4 122°; C4-C5-C6-F7 -63°", "relative_energy_ev": 0.053}
{"conformer": "4", "shape": "C1-C2-C3-C4 19°; C4-C5-C6-F7 -178°", "relative_energy_ev": 0.060}
{"conformer": "5", "shape": "C1-C2-C3-C4 15°; C4-C5-C6-F7 -63°", "relative_energy_ev": 0.060}